Calculated bonds broken and formed (gas phase, 298.15 K, bond dissociation enthalpies in kJ/mol, machine-learned potential, ±2 kJ/mol)

CS(=O)C=NO + CCl (chloromethane) -> CS(C)=O (dimethyl sulfoxide) + ON=CCl; broken S-C in CS(=O)C=NO 231.4, C-Cl in CCl (chloromethane) 349.7; formed S-C in CS(C)=O (dimethyl sulfoxide) 227.0, C-Cl in ON=CCl 375.8; ΔH 581.1 - 602.8 = -21.7 kJ/mol

CC(=O)c1coc(CO)n1 + CCl (chloromethane) -> C (methane) + CC(=O)c1nc(CO)oc1Cl; broken H-C in CC(=O)c1coc(CO)n1 513.2, C-Cl in CCl (chloromethane) 349.7; formed H-C in C (methane) 438.0, C-Cl in CC(=O)c1nc(CO)oc1Cl 425.7; ΔH 862.9 - 863.7 = -0.8 kJ/mol

BrCCCCCC1CC1 + O (water) -> OCCBr + CCCC1CC1; broken C-C in BrCCCCCC1CC1 364.3, O-H in O (water) 496.4; formed C-O in OCCBr 389.3, C-H in CCCC1CC1 424.1; ΔH 860.7 - 813.4 = 47.3 kJ/mol

COC(=O)CCCCCC#N + Cl (hydrogen chloride) -> COC(=O)CCCCCl + CC#N (acetonitrile); broken C-C in COC(=O)CCCCCC#N 348.9, Cl-H in Cl (hydrogen chloride) 431.1; formed C-Cl in COC(=O)CCCCCl 357.3, C-H in CC#N (acetonitrile) 403.1; ΔH 780.0 - 760.4 = 19.6 kJ/mol